Calculated bond strengths (isolated molecules, 298.15 K, some bonds left out, machine-learned potential, ±0.5 kcal/mol)

CC(=O)CC(=S)c1ccc(Cl)cc1

{"bond": "C-C", "radicals_formed": "C[C]=O + [CH2]C(=S)c1ccc(Cl)cc1", "bond_dissociation_enthalpy_kcal_per_mol": 66.1}
{"bond": "C-C", "radicals_formed": "[CH2]C(C)=O + S=[C]c1ccc(Cl)cc1", "bond_dissociation_enthalpy_kcal_per_mol": 76.9}
{"bond": "C-H", "radicals_formed": "CC(=O)[CH]C(=S)c1ccc(Cl)cc1 + [H]", "bond_dissociation_enthalpy_kcal_per_mol": 85.0}
{"bond": "C-C", "radicals_formed": "[CH3] + O=[C]CC(=S)c1ccc(Cl)cc1", "bond_dissociation_enthalpy_kcal_per_mol": 85.3}
{"bond": "C-H", "radicals_formed": "[CH2]C(=O)CC(=S)c1ccc(Cl)cc1 + [H]", "bond_dissociation_enthalpy_kcal_per_mol": 95.8}
{"bond": "C-Cl", "radicals_formed": "CC(=O)CC(=S)c1cc[c]cc1 + [Cl]", "bond_dissociation_enthalpy_kcal_per_mol": 97.0}
{"bond": "C-C", "radicals_formed": "CC(=O)C[C]=S + Clc1cc[c]cc1", "bond_dissociation_enthalpy_kcal_per_mol": 100.6}
{"bond": "C-H", "radicals_formed": "CC(=O)CC(=S)c1[c]cc(Cl)cc1 + [H]", "bond_dissociation_enthalpy_kcal_per_mol": 112.3}
{"bond": "C-H", "radicals_formed": "CC(=O)CC(=S)c1c[c]c(Cl)cc1 + [H]", "bond_dissociation_enthalpy_kcal_per_mol": 114.6}

CC(=O)OCC(=O)NC[SiH3]

{"bond": "C-Si", "radicals_formed": "[CH2]NC(=O)COC(C)=O + [SiH3]", "bond_dissociation_enthalpy_kcal_per_mol": 76.5}
{"bond": "C-O", "radicals_formed": "CC([O])=O + [CH2]C(=O)NC[SiH3]", "bond_dissociation_enthalpy_kcal_per_mol": 84.5}
{"bond": "C-C", "radicals_formed": "[CH2]OC(C)=O + O=[C]NC[SiH3]", "bond_dissociation_enthalpy_kcal_per_mol": 86.6}
{"bond": "C-H", "radicals_formed": "CC(=O)OCC(=O)N[CH][SiH3] + [H]", "bond_dissociation_enthalpy_kcal_per_mol": 88.2}
{"bond": "C-N", "radicals_formed": "CC(=O)OCC([NH])=O + [CH2][SiH3]", "bond_dissociation_enthalpy_kcal_per_mol": 91.7}
{"bond": "Si-H", "radicals_formed": "CC(=O)OCC(=O)NC[SiH2] + [H]", "bond_dissociation_enthalpy_kcal_per_mol": 93.0}
{"bond": "C-H", "radicals_formed": "CC(=O)O[CH]C(=O)NC[SiH3] + [H]", "bond_dissociation_enthalpy_kcal_per_mol": 93.1}
{"bond": "C-N", "radicals_formed": "CC(=O)OC[C]=O + [NH]C[SiH3]", "bond_dissociation_enthalpy_kcal_per_mol": 94.6}
{"bond": "C-C", "radicals_formed": "[CH3] + O=[C]OCC(=O)NC[SiH3]", "bond_dissociation_enthalpy_kcal_per_mol": 94.8}
{"bond": "C-O", "radicals_formed": "C[C]=O + [O]CC(=O)NC[SiH3]", "bond_dissociation_enthalpy_kcal_per_mol": 98.0}
{"bond": "C-H", "radicals_formed": "[CH2]C(=O)OCC(=O)NC[SiH3] + [H]", "bond_dissociation_enthalpy_kcal_per_mol": 98.8}
{"bond": "N-H", "radicals_formed": "CC(=O)OCC(=O)[N]C[SiH3] + [H]", "bond_dissociation_enthalpy_kcal_per_mol": 102.5}

NNC1OCNC(F)(OC(=O)c2cncnc2S(N)(=O)=O)C1(F)Br

{"bond": "N-N", "radicals_formed": "[NH2] + [NH]C1OCNC(F)(OC(=O)c2cncnc2S(N)(=O)=O)C1(F)Br", "bond_dissociation_enthalpy_kcal_per_mol": 66.8}
{"bond": "C-N", "radicals_formed": "[NH]N + NS(=O)(=O)c1ncncc1C(=O)OC1(F)NCO[CH]C1(F)Br", "bond_dissociation_enthalpy_kcal_per_mol": 67.9}
{"bond": "C-S", "radicals_formed": "NNC1OCNC(F)(OC(=O)c2[c]ncnc2)C1(F)Br + N[S](=O)=O", "bond_dissociation_enthalpy_kcal_per_mol": 74.8}
{"bond": "N-S", "radicals_formed": "NNC1OCNC(F)(OC(=O)c2cncnc2[S](=O)=O)C1(F)Br + [NH2]", "bond_dissociation_enthalpy_kcal_per_mol": 81.9}
{"bond": "N-H", "radicals_formed": "N[N]C1OCNC(F)(OC(=O)c2cncnc2S(N)(=O)=O)C1(F)Br + [H]", "bond_dissociation_enthalpy_kcal_per_mol": 82.8}
{"bond": "N-H", "radicals_formed": "[NH]NC1OCNC(F)(OC(=O)c2cncnc2S(N)(=O)=O)C1(F)Br + [H]", "bond_dissociation_enthalpy_kcal_per_mol": 83.2}
{"bond": "C-O", "radicals_formed": "NNC1OCN[C](F)C1(F)Br + NS(=O)(=O)c1ncncc1C([O])=O", "bond_dissociation_enthalpy_kcal_per_mol": 88.7}
{"bond": "C-O", "radicals_formed": "NNC1OCNC([O])(F)C1(F)Br + NS(=O)(=O)c1ncncc1[C]=O", "bond_dissociation_enthalpy_kcal_per_mol": 94.6}
{"bond": "C-H", "radicals_formed": "NNC1O[CH]NC(F)(OC(=O)c2cncnc2S(N)(=O)=O)C1(F)Br + [H]", "bond_dissociation_enthalpy_kcal_per_mol": 97.3}
{"bond": "C-C", "radicals_formed": "NNC1OCNC(F)(O[C]=O)C1(F)Br + NS(=O)(=O)c1[c]cncn1", "bond_dissociation_enthalpy_kcal_per_mol": 102.2}
{"bond": "N-H", "radicals_formed": "NNC1OC[N]C(F)(OC(=O)c2cncnc2S(N)(=O)=O)C1(F)Br + [H]", "bond_dissociation_enthalpy_kcal_per_mol": 105.3}
{"bond": "N-H", "radicals_formed": "[NH]S(=O)(=O)c1ncncc1C(=O)OC1(F)NCOC(NN)C1(F)Br + [H]", "bond_dissociation_enthalpy_kcal_per_mol": 109.9}
{"bond": "C-H", "radicals_formed": "NNC1OCNC(F)(OC(=O)c2[c]ncnc2S(N)(=O)=O)C1(F)Br + [H]", "bond_dissociation_enthalpy_kcal_per_mol": 111.0}
{"bond": "C-H", "radicals_formed": "NNC1OCNC(F)(OC(=O)c2cn[c]nc2S(N)(=O)=O)C1(F)Br + [H]", "bond_dissociation_enthalpy_kcal_per_mol": 111.9}

COC(C)=NCS(C)(=O)=O

{"bond": "C-S", "radicals_formed": "[CH2]N=C(C)OC + C[S](=O)=O", "bond_dissociation_enthalpy_kcal_per_mol": 62.7}
{"bond": "C-S", "radicals_formed": "COC(C)=NC[S](=O)=O + [CH3]", "bond_dissociation_enthalpy_kcal_per_mol": 72.0}
{"bond": "C-O", "radicals_formed": "[CH3] + CC([O])=NCS(C)(=O)=O", "bond_dissociation_enthalpy_kcal_per_mol": 75.0}
{"bond": "C-N", "radicals_formed": "COC(C)=[N] + [CH2]S(C)(=O)=O", "bond_dissociation_enthalpy_kcal_per_mol": 84.7}
{"bond": "C-H", "radicals_formed": "COC(C)=N[CH]S(C)(=O)=O + [H]", "bond_dissociation_enthalpy_kcal_per_mol": 91.2}
{"bond": "C-H", "radicals_formed": "[CH2]C(=NCS(C)(=O)=O)OC + [H]", "bond_dissociation_enthalpy_kcal_per_mol": 96.8}
{"bond": "C-C", "radicals_formed": "CO[C]=NCS(C)(=O)=O + [CH3]", "bond_dissociation_enthalpy_kcal_per_mol": 98.4}
{"bond": "C-H", "radicals_formed": "[CH2]OC(C)=NCS(C)(=O)=O + [H]", "bond_dissociation_enthalpy_kcal_per_mol": 99.5}
{"bond": "C-O", "radicals_formed": "C[O] + C[C]=NCS(C)(=O)=O", "bond_dissociation_enthalpy_kcal_per_mol": 99.8}
{"bond": "C-H", "radicals_formed": "[CH2]S(=O)(=O)CN=C(C)OC + [H]", "bond_dissociation_enthalpy_kcal_per_mol": 104.6}